## Computed effects of one substituent (isolated molecules, 298.15 K, ±3 kJ/mol)

### Bond dissociation enthalpy

substituent: molecule, product, bond dissociation enthalpy (kJ/mol)
vinyl: C=Cc1cccc(NC(=O)CNC(C)=O)c1, C=Cc1cc[c]c(NC(=O)CNC(C)=O)c1 + [H], 475.8
dimethylamino: CC(=O)NCC(=O)Nc1cccc(N(C)C)c1, CC(=O)NCC(=O)Nc1[c]ccc(N(C)C)c1 + [H], 480.3
methylthio: CSc1cccc(NC(=O)CNC(C)=O)c1, CSc1cc[c]c(NC(=O)CNC(C)=O)c1 + [H], 478.8
amino: CC(=O)NCC(=O)Nc1cccc(N)c1, CC(=O)NCC(=O)Nc1[c]ccc(N)c1 + [H], 480.0
ethynyl: C#Cc1cccc(NC(=O)CNC(C)=O)c1, C#Cc1cc[c]c(NC(=O)CNC(C)=O)c1 + [H], 475.3
mercapto: CC(=O)NCC(=O)Nc1cccc(S)c1, CC(=O)NCC(=O)Nc1[c]ccc(S)c1 + [H], 478.7
methylsulfonyl: CC(=O)NCC(=O)Nc1cccc(S(C)(=O)=O)c1, CC(=O)NCC(=O)Nc1[c]ccc(S(C)(=O)=O)c1 + [H], 474.8
methoxycarbonyl: COC(=O)c1cccc(NC(=O)CNC(C)=O)c1, COC(=O)c1cc[c]c(NC(=O)CNC(C)=O)c1 + [H], 474.4
methoxy: COc1cccc(NC(=O)CNC(C)=O)c1, COc1cc[c]c(NC(=O)CNC(C)=O)c1 + [H], 480.0
cyano: CC(=O)NCC(=O)Nc1cccc(C#N)c1, CC(=O)NCC(=O)Nc1[c]ccc(C#N)c1 + [H], 475.1
bromo: CC(=O)NCC(=O)Nc1cccc(Br)c1, CC(=O)NCC(=O)Nc1[c]ccc(Br)c1 + [H], 476.6
tert-butyl: CC(=O)NCC(=O)Nc1cccc(C(C)(C)C)c1, CC(=O)NCC(=O)Nc1[c]ccc(C(C)(C)C)c1 + [H], 476.7

nitro: NC(=O)CNC(=O)c1cccc([N+](=O)[O-])c1, NC(=O)CNC(=O)c1c[c]cc([N+](=O)[O-])c1 + [H], 473.7
H: NC(=O)CNC(=O)c1ccccc1, NC(=O)CNC(=O)c1c[c]ccc1 + [H], 472.6
acetoxy: CC(=O)Oc1cccc(C(=O)NCC(N)=O)c1, CC(=O)Oc1c[c]cc(C(=O)NCC(N)=O)c1 + [H], 473.8
amino: NC(=O)CNC(=O)c1cccc(N)c1, NC(=O)CNC(=O)c1c[c]cc(N)c1 + [H], 472.2
methyl: Cc1cccc(C(=O)NCC(N)=O)c1, Cc1c[c]cc(C(=O)NCC(N)=O)c1 + [H], 472.3
aminomethyl: NCc1cccc(C(=O)NCC(N)=O)c1, NCc1c[c]cc(C(=O)NCC(N)=O)c1 + [H], 472.2
chloro: NC(=O)CNC(=O)c1cccc(Cl)c1, NC(=O)CNC(=O)c1c[c]cc(Cl)c1 + [H], 473.6
formyl: NC(=O)CNC(=O)c1cccc(C=O)c1, NC(=O)CNC(=O)c1c[c]cc(C=O)c1 + [H], 474.4
ethyl: CCc1cccc(C(=O)NCC(N)=O)c1, CCc1c[c]cc(C(=O)NCC(N)=O)c1 + [H], 472.2
trifluoromethyl: NC(=O)CNC(=O)c1cccc(C(F)(F)F)c1, NC(=O)CNC(=O)c1c[c]cc(C(F)(F)F)c1 + [H], 473.4
dimethylamino: CN(C)c1cccc(C(=O)NCC(N)=O)c1, CN(C)c1c[c]cc(C(=O)NCC(N)=O)c1 + [H], 470.9
fluoro: NC(=O)CNC(=O)c1cccc(F)c1, NC(=O)CNC(=O)c1c[c]cc(F)c1 + [H], 474.3

### Hydration of the carbonyl group with O

substituent: molecule, product, reaction enthalpy (kJ/mol)
2-thienyl: O=C(O)CC(=O)Cc1cccs1, O=C(O)CC(O)(O)Cc1cccs1, -38.7
acetamido: CC(=O)NCC(=O)CC(=O)O, CC(=O)NCC(O)(O)CC(=O)O, -42.5
benzyl: O=C(O)CC(=O)CCc1ccccc1, O=C(O)CC(O)(O)CCc1ccccc1, -36.4
trifluoromethyl: O=C(O)CC(=O)CC(F)(F)F, O=C(O)CC(O)(O)CC(F)(F)F, -37.3
methoxy: COCC(=O)CC(=O)O, COCC(O)(O)CC(=O)O, -39.0
fluoro: O=C(O)CC(=O)CF, O=C(O)CC(O)(O)CF, -43.4
cyano: N#CCC(=O)CC(=O)O, N#CCC(O)(O)CC(=O)O, -43.5
methylthio: CSCC(=O)CC(=O)O, CSCC(O)(O)CC(=O)O, -42.0
methoxycarbonyl: COC(=O)CC(=O)CC(=O)O, COC(=O)CC(O)(O)CC(=O)O, -47.4
mercapto: O=C(O)CC(=O)CS, O=C(O)CC(O)(O)CS, -47.8
amino: NCC(=O)CC(=O)O, NCC(O)(O)CC(=O)O, -48.9
carbamoyl: NC(=O)CC(=O)CC(=O)O, NC(=O)CC(O)(O)CC(=O)O, -43.4